# Conformers (computed, gas phase, atoms numbered as in the SMILES, hydrogens last, from a machine-learned potential, ±0.4 kJ/mol)

## CP(C)c1cccnc1CCO

{"conformer": "1", "shape": "C1-P2-C4-C5 107°; N8-C9-C10-C11 30°; C9-C10-C11-O12 -71°; C10-C11-O12-H26 57°; hydrogen bond O12-H···N8 2.03 Å", "delta_e_kj_per_mol": 0.00}
{"conformer": "2", "shape": "C1-P2-C4-C5 96°; N8-C9-C10-C11 -9°; C9-C10-C11-O12 65°; C10-C11-O12-H26 -64°; hydrogen bond O12-H···N8 2.07 Å", "delta_e_kj_per_mol": 3.63}
{"conformer": "3", "shape": "C1-P2-C4-C5 44°; N8-C9-C10-C11 48°; C9-C10-C11-O12 -72°; C10-C11-O12-H26 47°; hydrogen bond O12-H···N8 2.00 Å", "delta_e_kj_per_mol": 6.72}
{"conformer": "4", "shape": "C1-P2-C4-C5 46°; N8-C9-C10-C11 89°; C9-C10-C11-O12 64°; C10-C11-O12-H26 54°", "delta_e_kj_per_mol": 8.91}
{"conformer": "5", "shape": "C1-P2-C4-C5 4°; N8-C9-C10-C11 59°; C9-C10-C11-O12 68°; C10-C11-O12-H26 -169°", "delta_e_kj_per_mol": 10.92}

## C[P@@H]CCCl

{"conformer": "1", "shape": "C1-P2-C3-C4 59°; P2-C3-C4-Cl5 -179°", "delta_e_kj_per_mol": 0.00}
{"conformer": "2", "shape": "C1-P2-C3-C4 173°; P2-C3-C4-Cl5 178°", "delta_e_kj_per_mol": 1.47}
{"conformer": "3", "shape": "C1-P2-C3-C4 -79°; P2-C3-C4-Cl5 -179°", "delta_e_kj_per_mol": 1.85}
{"conformer": "4", "shape": "C1-P2-C3-C4 41°; P2-C3-C4-Cl5 60°", "delta_e_kj_per_mol": 1.93}
{"conformer": "5", "shape": "C1-P2-C3-C4 180°; P2-C3-C4-Cl5 -66°", "delta_e_kj_per_mol": 2.49}

## CC(=O)N[C@@]1(OCc2cccc3cccnc23)CCCCNC1

{"conformer": "1", "shape": "C1-C2-N4-C5 174°; C2-N4-C5-O6 -174°; N4-C5-O6-C7 -63°; C5-O6-C7-C8 149°; O6-C7-C8-C9 105°; hydrogen bond N4-H···N16 2.04 Å", "delta_e_kj_per_mol": 0.00}
{"conformer": "2", "shape": "C1-C2-N4-C5 -170°; C2-N4-C5-O6 91°; N4-C5-O6-C7 -48°; C5-O6-C7-C8 96°; O6-C7-C8-C9 12°", "delta_e_kj_per_mol": 13.15}
{"conformer": "3", "shape": "C1-C2-N4-C5 170°; C2-N4-C5-O6 70°; N4-C5-O6-C7 61°; C5-O6-C7-C8 -138°; O6-C7-C8-C9 16°", "delta_e_kj_per_mol": 13.39}
{"conformer": "4", "shape": "C1-C2-N4-C5 -173°; C2-N4-C5-O6 -63°; N4-C5-O6-C7 -61°; C5-O6-C7-C8 147°; O6-C7-C8-C9 -19°", "delta_e_kj_per_mol": 14.34}
{"conformer": "5", "shape": "C1-C2-N4-C5 16°; C2-N4-C5-O6 53°; N4-C5-O6-C7 62°; C5-O6-C7-C8 -83°; O6-C7-C8-C9 -71°", "delta_e_kj_per_mol": 17.45}

## OB(O)[C@@H]1[C@@H]2CCCC[C@@H]2N[C@@H]1F

{"conformer": "1", "shape": "H14-O1-B2-O3 178°; O1-B2-O3-H15 -1°; O1-B2-C4-C5 108°; C4 on C5 equatorial; N11 on C10 axial", "delta_e_kj_per_mol": 0.00}
{"conformer": "2", "shape": "H14-O1-B2-O3 177°; O1-B2-O3-H15 -1°; O1-B2-C4-C5 100°", "delta_e_kj_per_mol": 10.79}
{"conformer": "3", "shape": "H14-O1-B2-O3 177°; O1-B2-O3-H15 178°; O1-B2-C4-C5 101°", "delta_e_kj_per_mol": 22.67}
{"conformer": "4", "shape": "H14-O1-B2-O3 -1°; O1-B2-O3-H15 4°; O1-B2-C4-C5 -9°; C4 on C5 equatorial; N11 on C10 axial", "delta_e_kj_per_mol": 28.67}

## OB(O)[C@@H]1[C@@H]2CCCC[C@H]2N[C@H]1F

{"conformer": "1", "shape": "H14-O1-B2-O3 0°; O1-B2-O3-H15 -180°; O1-B2-C4-C5 97°; C4 on C5 equatorial; N11 on C10 equatorial", "delta_e_kj_per_mol": 0.00}
{"conformer": "2", "shape": "H14-O1-B2-O3 -1°; O1-B2-O3-H15 0°; O1-B2-C4-C5 -86°; C4 on C5 equatorial; N11 on C10 equatorial", "delta_e_kj_per_mol": 12.64}
{"conformer": "3", "shape": "H14-O1-B2-O3 178°; O1-B2-O3-H15 180°; O1-B2-C4-C5 85°; C4 on C5 equatorial; N11 on C10 equatorial", "delta_e_kj_per_mol": 13.20}

## CC(C)(CNCc1ncno1)c1nnon1

{"conformer": "1", "shape": "C1-C2-C4-N5 174°; C2-C4-N5-C6 156°; C4-N5-C6-C7 -70°; N5-C6-C7-N8 -22°; C1-C2-C12-N13 42°", "delta_e_kj_per_mol": 0.00}
{"conformer": "2", "shape": "C1-C2-C4-N5 57°; C2-C4-N5-C6 -166°; C4-N5-C6-C7 78°; N5-C6-C7-N8 -15°; C1-C2-C12-N13 57°", "delta_e_kj_per_mol": 4.65}
{"conformer": "3", "shape": "C1-C2-C4-N5 -64°; C2-C4-N5-C6 174°; C4-N5-C6-C7 67°; N5-C6-C7-N8 26°; C1-C2-C12-N13 176°", "delta_e_kj_per_mol": 4.98}
{"conformer": "4", "shape": "C1-C2-C4-N5 -175°; C2-C4-N5-C6 -74°; C4-N5-C6-C7 93°; N5-C6-C7-N8 32°; C1-C2-C12-N13 -66°", "delta_e_kj_per_mol": 5.10}
{"conformer": "5", "shape": "C1-C2-C4-N5 -62°; C2-C4-N5-C6 -167°; C4-N5-C6-C7 -56°; N5-C6-C7-N8 125°; C1-C2-C12-N13 10°", "delta_e_kj_per_mol": 5.69}